Calculated isomers (gas phase, 298.15 K)

C9H7N3O3 (±0.03 eV):

isomer: relative enthalpy (eV)
N#Cc1ccc(NC(=O)NC(=O)O)cc1: 0.000
O=C1CC(=O)N(c2ccncc2)C(=O)N1: 0.464
[N-]=[N+]=CC(=O)Cc1ccc([N+](=O)[O-])cc1: 5.676
N#CC/C(=N\O)c1ccc([N+](=O)[O-])cc1: 6.033
N#CC[C@H](N=O)c1ccc([N+](=O)[O-])cc1: 6.812
N#Cc1ccc(C[C@H](N=O)[N+](=O)[O-])cc1: 6.837

C12H16BN5O3 (±0.013 eV):

O=C[C@H](B(O)OCC[C@@H]1CCc2[nH]ncc21)n1cncn1: 0.000
O=C[C@H](B(O)OCC[C@H]1CCc2[nH]ncc21)n1cncn1: 0.173

C10H9NO2 (±0.01 eV):

C#C/C(COc1ccccc1)=N\O: 0.000
C#C/C(COc1ccccc1)=N/O: 0.030

C10H11NO2 (±0.01 eV):

C#CC[C@H](O)[C@H](O)c1ccncc1: 0.000
C#CC[C@H](O)[C@@H](O)c1ccncc1: 0.017

C8H12O3S (±0.01 eV):

C=C(CO/C=C\OC(C)=O)SC: 0.000
C=C(CO/C=C/OC(C)=O)SC: 0.012

C5H5F3O4 (±0.02 eV):

O=C[C@H](COC(F)(F)F)C(=O)O: 0.000
O=C1OC[C@H](OC(F)(F)F)[C@H]1O: 0.159
O=CCOC(=O)[C@H](O)C(F)(F)F: 0.500
COC(=O)C(=O)COC(F)(F)F: 0.582

C8H8N2O2 (±0.02 eV):

O=C(O)c1cnc2c(c1)NCC2: 0.000
NC(=O)Cc1cncc(C=O)c1: 0.296
CN(CC#N)c1ccc(C=O)o1: 2.046
C#Cc1nncc(OCC)c1O: 3.724

C8H14N2O2 (±0.02 eV):

CC(=O)N[C@H]1CCC[C@@H](C=O)N1: 0.000
CC(=O)NCOC(=N)CC1CC1: 0.799
C=CC/N=C(\CNC(C)=O)OC: 1.121
N#C[C@H]1CNCCO[C@@H]1CCO: 1.342
C=C[C@H](CN)C[C@H](C=C)[N+](=O)[O-]: 4.163